Computed enthalpies of isomers of C16H29N3O2S2 (gas phase, 298.15 K, ±4 kJ/mol):

isomer                                                                ΔH relative to the lowest isomer listed (kJ/mol)
CN(C)[C@@]1(/C=N/C2CCCC2)CCC[C@@]2(S(N)(=O)=O)CCS[C@H]21              0.0
CN(C)[C@@H]1CC[C@@H]2C[C@H](SC[C@H]3CCC[C@H]3[N+](=O)[O-])CN[C@H]2S1  222.8